Bonds broken and formed (computed, gas phase, 298.15 K, bond dissociation enthalpies in kJ/mol, machine-learned potential, ±2 kJ/mol):

COC(=O)C(C)=C=O + S -> CS + CC(=C=O)C(=O)O: ΔH -22.8 kJ/mol
  broken: C-O in COC(=O)C(C)=C=O 373.1, S-H in S 380.5
  formed: C-S in CS 311.1, O-H in CC(=C=O)C(=O)O 465.3

CC(C)(CS)C1CC1 + Cl -> CC(C)(CS)C1(Cl)CC1 + [H][H]: ΔH 57.1 kJ/mol
  broken: C-H in CC(C)(CS)C1CC1 441.5, Cl-H in Cl 431.1
  formed: C-Cl in CC(C)(CS)C1(Cl)CC1 380.1, H-H in [H][H] 435.4

CC(O)C1CO1 + ClCl -> CC(O)C1OC1Cl + Cl: ΔH -127.1 kJ/mol
  broken: C-H in CC(O)C1CO1 437.7, Cl-Cl in ClCl 242.0
  formed: C-Cl in CC(O)C1OC1Cl 375.7, H-Cl in Cl 431.1